Calculated conformers (isolated molecules, atoms numbered as in the SMILES, hydrogens last, machine-learned potential, ±0.4 kJ/mol)

**C1C[C@H]2OCO[C@@H]2CN1**

conformer: shape | relative energy (kJ/mol)
1: O4 on C3 equatorial; O6 on C7 equatorial | 0.00
2: O4 on C3 equatorial; O6 on C7 equatorial | 0.05
3: differs in other angles | 22.51

**C1C[C@H]2OCOC[C@H]2CO1**

1: O4 on C3 equatorial; C7 on C8 axial; C2 on C3 axial; C9 on C8 equatorial | 0.00
2: differs in other angles | 12.58
3: differs in other angles | 17.20
4: differs in other angles | 23.38
5: differs in other angles | 28.56